# Calculated enthalpies of homolysis (isolated molecules, 298.15 K, machine-learned potential, ±0.5 kcal/mol)

## CC(=O)NC1CCN(C(C)(C)C)C1

bond,radicals formed,enthalpy of homolysis (kcal/mol)
C-C,[CH3] + CC(C)(C)N1CCC(N[C]=O)C1,88.0
C-N,C[C]=O + CC(C)(C)N1CCC([NH])C1,96.8
C-N,CC([NH])=O + CC(C)(C)N1C[CH]CC1,95.6
C-N,CC(=O)NC1CC[N]C1 + C[C](C)C,75.9
C-C,C[C](C)N1CCC(NC(C)=O)C1 + [CH3],80.7
C-H,[CH2]C(=O)NC1CCN(C(C)(C)C)C1 + [H],98.9
N-H,CC(=O)[N]C1CCN(C(C)(C)C)C1 + [H],108.0
C-H,CC(=O)N[C]1CCN(C(C)(C)C)C1 + [H],94.5
C-H,CC(=O)NC1[CH]CN(C(C)(C)C)C1 + [H],98.6
C-H,CC(=O)NC1C[CH]N(C(C)(C)C)C1 + [H],89.9
C-H,[CH2]C(C)(C)N1CCC(NC(C)=O)C1 + [H],102.1
C-H,CC(=O)NC1[CH]N(C(C)(C)C)CC1 + [H],88.9

## CC(=O)NC1CCN(C(F)(F)F)C1

bond,radicals formed,enthalpy of homolysis (kcal/mol)
C-C,[CH3] + O=[C]NC1CCN(C(F)(F)F)C1,88.9
C-N,C[C]=O + [NH]C1CCN(C(F)(F)F)C1,97.6
C-N,CC([NH])=O + FC(F)(F)N1C[CH]CC1,94.9
C-N,CC(=O)NC1CC[N]C1 + F[C](F)F,95.4
C-F,CC(=O)NC1CCN([C](F)F)C1 + [F],125.3
C-H,[CH2]C(=O)NC1CCN(C(F)(F)F)C1 + [H],98.7
N-H,CC(=O)[N]C1CCN(C(F)(F)F)C1 + [H],108.2
C-H,CC(=O)N[C]1CCN(C(F)(F)F)C1 + [H],94.7
C-H,CC(=O)NC1[CH]CN(C(F)(F)F)C1 + [H],99.2
C-H,CC(=O)NC1C[CH]N(C(F)(F)F)C1 + [H],94.2
C-H,CC(=O)NC1[CH]N(C(F)(F)F)CC1 + [H],93.6

## CC(=O)NC1CCN(C)C1

bond,radicals formed,enthalpy of homolysis (kcal/mol)
C-C,[CH3] + CN1CCC(N[C]=O)C1,88.1
C-N,C[C]=O + CN1CCC([NH])C1,96.6
C-N,CC([NH])=O + CN1C[CH]CC1,95.2
C-N,CC(=O)NC1CC[N]C1 + [CH3],78.4
C-H,[CH2]C(=O)NC1CCN(C)C1 + [H],98.3
N-H,CC(=O)[N]C1CCN(C)C1 + [H],107.9
C-H,CC(=O)N[C]1CCN(C)C1 + [H],95.0
C-H,CC(=O)NC1[CH]CN(C)C1 + [H],98.6
C-H,CC(=O)NC1C[CH]N(C)C1 + [H],91.3
C-H,[CH2]N1CCC(NC(C)=O)C1 + [H],92.8
C-H,CC(=O)NC1[CH]N(C)CC1 + [H],91.2

## CC(=O)NC1CCN(C=O)C1

bond,radicals formed,enthalpy of homolysis (kcal/mol)
C-C,[CH3] + O=[C]NC1CCN(C=O)C1,88.9
C-N,C[C]=O + [NH]C1CCN(C=O)C1,97.1
C-N,CC([NH])=O + O=CN1C[CH]CC1,95.4
C-N,CC(=O)NC1CC[N]C1 + [CH]=O,92.2
C-H,[CH2]C(=O)NC1CCN(C=O)C1 + [H],99.2
N-H,CC(=O)[N]C1CCN(C=O)C1 + [H],107.9
C-H,CC(=O)N[C]1CCN(C=O)C1 + [H],94.5
C-H,CC(=O)NC1[CH]CN(C=O)C1 + [H],99.2
C-H,CC(=O)NC1C[CH]N(C=O)C1 + [H],91.1
C-H,CC(=O)NC1CCN([C]=O)C1 + [H],94.2
C-H,CC(=O)NC1[CH]N(C=O)CC1 + [H],91.9